Computed reaction enthalpies from bond strengths (gas phase, 298.15 K, bond dissociation enthalpies in kJ/mol, machine-learned potential, ±3 kJ/mol)

COCOC(=O)c1cccc(S(C)(=O)=O)c1 + C (methane) → COCOC(C)=O + CS(=O)(=O)c1ccccc1 (methylsulfonylbenzene)
Broken: C-C in COCOC(=O)c1cccc(S(C)(=O)=O)c1 444.2, C-H in C (methane) 438.0
Formed: C-C in COCOC(C)=O 387.8, C-H in CS(=O)(=O)c1ccccc1 (methylsulfonylbenzene) 473.7
ΔH = 882.2 - 861.5 = 20.7 kJ/mol